# Electron affinities of radicals, computed (isolated molecules, 298.15 K, ±1.9 kJ/mol)

radical: anion | electron affinity (kJ/mol)
[C]#CCC=CCOO: [C-]#CCC=CCOO | 326.0
C#CCC=CCO[O]: C#CCC=CCO[O-] | 136.5
C=CC=CCO[O]: C=CC=CCO[O-] | 140.5
C=CCC=CCO[O]: C=CCC=CCO[O-] | 136.6
[CH2]C(=O)CC=CCOO: [CH2-]C(=O)CC=CCOO | 248.1
CC(=O)[CH]C=CCOO: CC(=O)[CH-]C=CCOO | 218.5
CC(=O)CC=CCO[O]: CC(=O)CC=CCO[O-] | 163.2
CC(C)(C)C=CCO[O]: CC(C)(C)C=CCO[O-] | 128.8
CC(C)C=CCO[O]: CC(C)C=CCO[O-] | 127.6
CCC=CCO[O]: CCC=CCO[O-] | 126.0
COCC=CCO[O]: COCC=CCO[O-] | 145.5